# Isomers, computed (gas phase, 298.15 K, from a machine-learned potential, ±1.3 kJ/mol)

## C5H9ClO2

| isomer | ΔH relative to the lowest isomer listed (kJ/mol) |
| --- | --- |
| C[C@H](Cl)CCC(=O)O | 3 |
| CC(C)(Cl)CC(=O)O | 0 |

## C14H18O

| isomer | ΔH relative to the lowest isomer listed (kJ/mol) |
| --- | --- |
| CC(=O)[C@@H]1CC[C@H](c2ccccc2)CC1 | 2 |
| CC(=O)[C@@H]1CC[C@@H](c2ccccc2)CC1 | 0 |